# Conformers, calculated (isolated molecules, atoms numbered as in the SMILES, hydrogens last, machine-learned potential, ±0.4 kJ/mol)

## C#CCc1ncccc1C#N

conformer: shape; energy above the lowest (kJ/mol)
1: C2-C3-C4-N5 105°; 0.0
2: C2-C3-C4-N5 0°; 4.9

## C#CCc1ncccc1CCO

conformer: shape | energy above the lowest (kJ/mol)
1: C2-C3-C4-N5 -105°; C8-C9-C10-C11 -90°; C9-C10-C11-O12 62°; C10-C11-O12-H23 -63° | 0.0
2: C2-C3-C4-N5 108°; C8-C9-C10-C11 -81°; C9-C10-C11-O12 62°; C10-C11-O12-H23 -75° | 0.5
3: C2-C3-C4-N5 -107°; C8-C9-C10-C11 -87°; C9-C10-C11-O12 66°; C10-C11-O12-H23 -173° | 3.1
4: C2-C3-C4-N5 -104°; C8-C9-C10-C11 65°; C9-C10-C11-O12 74°; C10-C11-O12-H23 -29° | 5.1
5: C2-C3-C4-N5 -105°; C8-C9-C10-C11 7°; C9-C10-C11-O12 -66°; C10-C11-O12-H23 -62° | 5.9